A distorted molecule: computed forces (eV/Å, ±0.009) and positions (Å); atoms in the order of the SMILES, hydrogens last

CO/C(Cc1ccc(OC)cc1)=N\CSC

Energy above the relaxed shape: 1.572 eV

atom Fx Fy Fz x y z
C1 0.106 -0.183 -0.009 2.618 -0.199 -1.699
O2 -0.432 0.928 0.940 1.948 1.036 -1.465
C3 -1.995 4.777 1.115 1.685 1.417 -0.191
C4 -0.160 0.483 -0.026 1.857 0.426 0.922
C5 -0.075 -0.027 -0.031 0.799 -0.658 0.893
C6 -0.013 -0.003 -0.008 -0.443 -0.447 0.307
C7 0.039 -0.040 0.023 -1.420 -1.444 0.302
C8 -0.033 0.035 -0.023 -1.152 -2.673 0.897
O9 0.025 -0.005 0.008 -2.028 -3.711 0.948
C10 -0.029 -0.008 0.019 -3.291 -3.511 0.344
C11 -0.002 -0.026 0.015 0.092 -2.898 1.488
C12 0.066 0.008 0.009 1.051 -1.901 1.481
N13 3.738 -9.577 0.917 1.124 2.803 0.112
C14 -0.737 3.025 -1.894 0.957 3.449 -1.060
S15 -0.387 -0.019 -0.309 -0.704 3.194 -1.735
C16 -0.023 -0.043 0.003 -1.659 3.735 -0.305
H17 -0.023 0.028 0.018 2.066 -1.036 -1.277
H18 -0.030 0.036 0.011 3.630 -0.177 -1.296
H19 -0.017 0.042 0.008 2.664 -0.302 -2.778
H20 0.023 0.034 -0.020 2.846 -0.033 0.886
H21 -0.009 0.017 0.030 1.792 0.996 1.847
H22 0.001 0.028 -0.004 -0.662 0.501 -0.169
H23 -0.023 0.006 -0.008 -2.369 -1.245 -0.169
H24 0.007 -0.003 -0.001 -3.833 -2.693 0.821
H25 0.005 0.009 -0.004 -3.838 -4.438 0.484
H26 0.002 0.004 -0.019 -3.190 -3.305 -0.722
H27 0.001 0.011 -0.002 0.285 -3.859 1.942
H28 -0.011 -0.002 -0.004 2.014 -2.090 1.939
H29 0.115 -0.279 0.124 1.638 3.300 -1.898
H30 -0.147 0.688 -0.837 1.025 4.479 -0.716
H31 0.012 0.007 -0.013 -2.710 3.612 -0.557
H32 0.010 0.016 0.001 -1.463 4.783 -0.088
H33 -0.005 0.033 -0.027 -1.419 3.126 0.563